Distorted molecules, calculated positions (Å) and forces (eV/Å, ±0.009). Atoms in the order of the SMILES, hydrogens last

C=C[C@H](CCl)N/C=C\OC(F)(F)F:

Energy above the relaxed shape: 5.964 eV

atom,x (Å),y (Å),z (Å),Fx (eV/Å),Fy (eV/Å),Fz (eV/Å)
C1,0.674,-0.799,-3.205,-2.841,-0.584,2.221
C2,-0.144,-0.136,-2.287,7.099,6.914,-10.619
C3,-0.738,-0.385,-1.138,-5.839,2.072,3.182
C4,-2.219,-0.106,-1.509,-0.072,1.841,3.898
Cl5,-3.353,-0.472,-0.070,0.614,-0.213,-0.887
N6,-0.353,0.304,0.006,3.692,0.881,0.196
C7,1.016,0.026,0.438,-7.884,-0.711,-17.620
C8,1.383,0.153,1.514,6.409,1.594,19.690
O9,0.495,0.458,2.628,-2.041,-0.573,-0.277
C10,0.843,0.502,3.989,2.263,8.099,-10.173
F11,1.546,-0.393,4.279,4.868,-6.736,3.463
F12,1.780,1.749,3.860,-1.433,-1.911,1.634
F13,-0.088,0.775,4.712,-3.641,0.866,2.852
H14,1.036,-0.457,-4.167,-0.136,0.590,0.435
H15,0.641,-1.870,-3.098,0.665,-0.525,0.067
H16,-0.139,1.071,-2.654,-0.291,-2.872,1.320
H17,-0.695,-1.340,-1.096,0.111,-7.021,1.469
H18,-2.427,0.946,-1.613,0.458,0.427,-0.153
H19,-2.556,-0.567,-2.350,-0.819,-1.844,-2.017
H20,-0.980,0.365,0.749,-1.292,-0.209,1.148
H21,1.674,-0.116,-0.421,-0.020,-0.211,0.524
H22,2.384,0.012,1.893,0.127,0.124,-0.353

C=C/C=C/C(=O)OCc1ccccc1:

Energy above the relaxed shape: 0.405 eV

atom,x (Å),y (Å),z (Å),Fx (eV/Å),Fy (eV/Å),Fz (eV/Å)
C1,-0.371,-3.729,4.138,0.107,0.043,0.933
C2,-0.700,-2.506,3.681,0.215,-1.819,-0.399
C3,-0.723,-2.235,2.274,0.245,0.752,-0.765
C4,-1.036,-1.016,1.796,-0.377,1.066,-0.507
C5,-1.026,-0.719,0.315,0.390,-2.483,1.043
O6,-0.712,-1.526,-0.528,0.328,-0.340,-0.137
O7,-1.457,0.465,0.040,-0.553,2.348,0.616
C8,-1.445,0.875,-1.322,-0.813,-0.576,-1.204
C9,-0.113,1.434,-1.747,0.775,-1.464,-0.628
C10,0.880,0.571,-2.328,-2.966,0.160,1.483
C11,2.072,1.087,-2.671,2.089,-0.485,-1.112
C12,2.363,2.424,-2.506,0.281,1.234,0.073
C13,1.400,3.277,-1.979,1.452,1.302,0.062
C14,0.192,2.771,-1.585,-0.819,-0.477,-0.060
H15,-0.077,-4.530,3.451,-0.140,0.326,0.361
H16,-0.364,-3.925,5.233,0.018,0.008,-1.074
H17,-1.006,-1.749,4.345,-0.224,0.848,0.699
H18,-0.407,-3.013,1.565,-0.232,0.317,0.325
H19,-1.348,-0.152,2.431,0.356,-0.991,-0.386
H20,-2.238,1.630,-1.403,0.360,-0.158,0.150
H21,-1.772,-0.021,-1.919,0.589,0.970,0.312
H22,0.623,-0.480,-2.391,0.216,0.049,-0.210
H23,2.821,0.437,-3.129,-0.159,0.177,0.225
H24,3.333,2.842,-2.783,-0.308,-0.312,0.014
H25,1.638,4.359,-1.827,-0.291,-1.113,-0.221
H26,-0.560,3.405,-1.193,-0.539,0.619,0.407